## Tautomers, calculated (gas phase, 298.15 K, from a machine-learned potential, ±2 kJ/mol)

{"tautomer_a": "CC(=O)NC1C(=O)NC1N", "tautomer_b": "CC(O)=NC1=C(O)NC1N", "delta_h_a_to_b_kj_per_mol": 143.0, "delta_g_a_to_b_kj_per_mol": 149.4, "b_at_equilibrium": "<1"}
{"tautomer_a": "CC(=O)NC1C(=O)NC1N", "tautomer_b": "CC(O)=NC1C(=O)NC1N", "delta_h_a_to_b_kj_per_mol": 40.8, "delta_g_a_to_b_kj_per_mol": 45.7, "b_at_equilibrium": "<1"}
{"tautomer_a": "CC(=O)NC1C(=O)NC1N", "tautomer_b": "CC(=O)NC1=C(O)NC1N", "delta_h_a_to_b_kj_per_mol": 100.4, "delta_g_a_to_b_kj_per_mol": 103.7, "b_at_equilibrium": "<1"}
{"tautomer_a": "CC(=O)NC1C(=O)NC1N", "tautomer_b": "C=C(O)NC1=C(O)NC1N", "delta_h_a_to_b_kj_per_mol": 224.9, "delta_g_a_to_b_kj_per_mol": 229.6, "b_at_equilibrium": "<1"}
{"tautomer_a": "CC(C)c1ncccc1C#N", "tautomer_b": "CC(C)=C1NC=CC=C1C#N", "delta_h_a_to_b_kj_per_mol": 99.4, "delta_g_a_to_b_kj_per_mol": 95.6, "b_at_equilibrium": "<1"}
{"tautomer_a": "COc1ccc2ccc(S)cc2n1", "tautomer_b": "COc1ccc2c(n1)CC(=S)C=C2", "delta_h_a_to_b_kj_per_mol": 71.1, "delta_g_a_to_b_kj_per_mol": 71.0, "b_at_equilibrium": "<1"}
{"tautomer_a": "COc1ccc2ccc(S)cc2n1", "tautomer_b": "COc1ccc2ccc(=S)cc-2[nH]1", "delta_h_a_to_b_kj_per_mol": 90.2, "delta_g_a_to_b_kj_per_mol": 91.8, "b_at_equilibrium": "<1"}
{"tautomer_a": "CC(=O)OC(F)CCC(=O)O", "tautomer_b": "C=C(O)OC(F)CCC(=O)O", "delta_h_a_to_b_kj_per_mol": 107.2, "delta_g_a_to_b_kj_per_mol": 110.9, "b_at_equilibrium": "<1"}
{"tautomer_a": "CC(=O)OC(F)CCC(=O)O", "tautomer_b": "CC(=O)OC(F)CC=C(O)O", "delta_h_a_to_b_kj_per_mol": 97.3, "delta_g_a_to_b_kj_per_mol": 99.6, "b_at_equilibrium": "<1"}
{"tautomer_a": "CC(=O)OC(F)CCC(=O)O", "tautomer_b": "C=C(O)OC(F)CC=C(O)O", "delta_h_a_to_b_kj_per_mol": 206.4, "delta_g_a_to_b_kj_per_mol": 210.3, "b_at_equilibrium": "<1"}
{"tautomer_a": "S=CCOc1ccccc1", "tautomer_b": "SC=COc1ccccc1", "delta_h_a_to_b_kj_per_mol": -20.5, "delta_g_a_to_b_kj_per_mol": -21.4, "b_at_equilibrium": ">99"}
{"tautomer_a": "COC(=O)C1CN(OC)CCO1", "tautomer_b": "COC(O)=C1CN(OC)CCO1", "delta_h_a_to_b_kj_per_mol": 99.3, "delta_g_a_to_b_kj_per_mol": 97.6, "b_at_equilibrium": "<1"}
{"tautomer_a": "OC(=CC(F)F)CC1CO1", "tautomer_b": "OC(=CC1CO1)CC(F)F", "delta_h_a_to_b_kj_per_mol": -10.9, "delta_g_a_to_b_kj_per_mol": -11.7, "b_at_equilibrium": ">99"}
{"tautomer_a": "OC(=CC(F)F)CC1CO1", "tautomer_b": "O=C(CC(F)F)CC1CO1", "delta_h_a_to_b_kj_per_mol": -28.9, "delta_g_a_to_b_kj_per_mol": -32.7, "b_at_equilibrium": ">99"}
{"tautomer_a": "N#CC(=S)Cc1ccncc1", "tautomer_b": "N#CC(=S)C=C1C=CNC=C1", "delta_h_a_to_b_kj_per_mol": 15.7, "delta_g_a_to_b_kj_per_mol": 17.5, "b_at_equilibrium": "<1"}
{"tautomer_a": "N#CC(=S)Cc1ccncc1", "tautomer_b": "N#CC(S)=Cc1ccncc1", "delta_h_a_to_b_kj_per_mol": -17.4, "delta_g_a_to_b_kj_per_mol": -17.6, "b_at_equilibrium": ">99"}